**Computed reaction enthalpies from bond strengths (gas phase, 298.15 K, bond dissociation enthalpies in kcal/mol, ±0.5 kcal/mol)**

COCCCCCN(C)C + Cl (hydrogen chloride) → CN(C)CCCCl + CCOC: ΔH 4.6 kcal/mol
  broken: C-C in COCCCCCN(C)C 89.7, Cl-H in Cl (hydrogen chloride) 103.0
  formed: C-Cl in CN(C)CCCCl 85.6, C-H in CCOC 102.5